Computed conformers (gas phase, atoms numbered as in the SMILES, hydrogens last, ±0.4 kJ/mol)

CC(C)(CBr)c1cscc1NC(=O)N[C@@H]1CC[C@H]2NCOC[C@H]2C1:

conformer	shape	relative energy (kJ/mol)
1	C1-C2-C4-Br5 70°; C1-C2-C6-C7 29°; C9-C10-N11-C12 108°; C10-N11-C12-O13 -14°; N11-C12-N14-C15 176°	0.00
2	C1-C2-C4-Br5 -60°; C1-C2-C6-C7 123°; C9-C10-N11-C12 70°; C10-N11-C12-O13 -168°; N11-C12-N14-C15 -179°	3.21
3	C1-C2-C4-Br5 -53°; C1-C2-C6-C7 121°; C9-C10-N11-C12 11°; C10-N11-C12-O13 1°; N11-C12-N14-C15 173°	4.45
4	C1-C2-C4-Br5 180°; C1-C2-C6-C7 119°; C9-C10-N11-C12 3°; C10-N11-C12-O13 1°; N11-C12-N14-C15 18°	7.88
5	C1-C2-C4-Br5 54°; C1-C2-C6-C7 -123°; C9-C10-N11-C12 0°; C10-N11-C12-O13 -2°; N11-C12-N14-C15 18°	10.12

O=C(c1ccoc1)c1cnc(CCO)nn1:

conformer	shape	relative energy (kJ/mol)
1	O1-C2-C3-C4 0°; O1-C2-C8-C9 3°; N10-C11-C12-C13 -169°; C11-C12-C13-O14 -66°; C12-C13-O14-H25 67°; hydrogen bond O14-H···N15 2.14 Å	0.00
2	O1-C2-C3-C4 0°; O1-C2-C8-C9 -4°; N10-C11-C12-C13 -38°; C11-C12-C13-O14 73°; C12-C13-O14-H25 -57°; hydrogen bond O14-H···N10 2.12 Å	2.57
3	O1-C2-C3-C4 0°; O1-C2-C8-C9 -4°; N10-C11-C12-C13 -105°; C11-C12-C13-O14 55°; C12-C13-O14-H25 57°	9.67
4	O1-C2-C3-C4 -180°; O1-C2-C8-C9 6°; N10-C11-C12-C13 35°; C11-C12-C13-O14 -72°; C12-C13-O14-H25 58°; hydrogen bond O14-H···N10 2.12 Å	10.06

CC(=O)C(F)(F)N1C[C@@H](OC(F)(F)F)C[C@H]1[Si](C)(C)C:

conformer	shape	relative energy (kJ/mol)
1	C1-C2-C4-F5 -143°; C2-C4-N7-C8 -173°; C8-C9-O10-C11 -89°; C9-O10-C11-F12 -63°; C15-C16-Si17-C18 -177°	0.00
2	C1-C2-C4-F5 36°; C2-C4-N7-C8 -64°; C8-C9-O10-C11 -155°; C9-O10-C11-F12 -177°; C15-C16-Si17-C18 -178°	0.51
3	C1-C2-C4-F5 49°; C2-C4-N7-C8 -63°; C8-C9-O10-C11 -88°; C9-O10-C11-F12 -63°; C15-C16-Si17-C18 -177°	1.57
4	C1-C2-C4-F5 -51°; C2-C4-N7-C8 61°; C8-C9-O10-C11 -90°; C9-O10-C11-F12 176°; C15-C16-Si17-C18 68°	4.91

C#C[C@@H](N)c1cnc(NC(=O)Nc2csnc2NC(C)=O)nc1:

conformer	shape	relative energy (kJ/mol)
1	C2-C3-N4-H26 56°; C2-C3-C5-C6 8°; N7-C8-N9-C10 177°; C8-N9-C10-O11 -178°; N9-C10-N12-C13 180°; hydrogen bond N12-H···N22 1.85 Å	0.00
2	C2-C3-N4-H26 -53°; C2-C3-C5-C6 -63°; N7-C8-N9-C10 -177°; C8-N9-C10-O11 177°; N9-C10-N12-C13 179°; hydrogen bond N12-H···N22 1.82 Å	3.22
3	C2-C3-N4-H26 -52°; C2-C3-C5-C6 -65°; N7-C8-N9-C10 177°; C8-N9-C10-O11 -177°; N9-C10-N12-C13 -180°; hydrogen bond N12-H···N22 1.83 Å	3.30
4	C2-C3-N4-H26 -49°; C2-C3-C5-C6 100°; N7-C8-N9-C10 179°; C8-N9-C10-O11 -179°; N9-C10-N12-C13 179°; hydrogen bond N12-H···N22 1.85 Å	6.20
5	C2-C3-N4-H26 175°; C2-C3-C5-C6 142°; N7-C8-N9-C10 179°; C8-N9-C10-O11 -179°; N9-C10-N12-C13 179°; hydrogen bond N12-H···N22 1.84 Å	8.37

O=C(O)/C=C/C(=O)OCc1ccncc1:

conformer	shape	relative energy (kJ/mol)
1	O1-C2-O3-H16 0°; O1-C2-C4-C5 0°; C4-C5-C6-O7 2°; C5-C6-O8-C9 -179°; C6-O8-C9-C10 85°	0.00
2	O1-C2-O3-H16 0°; O1-C2-C4-C5 179°; C4-C5-C6-O7 -1°; C5-C6-O8-C9 179°; C6-O8-C9-C10 -85°	1.33
3	O1-C2-O3-H16 0°; O1-C2-C4-C5 -1°; C4-C5-C6-O7 170°; C5-C6-O8-C9 177°; C6-O8-C9-C10 -86°	2.61
4	O1-C2-O3-H16 0°; O1-C2-C4-C5 0°; C4-C5-C6-O7 0°; C5-C6-O8-C9 180°; C6-O8-C9-C10 -180°	2.97
5	O1-C2-O3-H16 0°; O1-C2-C4-C5 -180°; C4-C5-C6-O7 0°; C5-C6-O8-C9 -180°; C6-O8-C9-C10 180°	4.03

O=C(O)/C=C\C(=O)OCc1ccncc1:

conformer	shape	relative energy (kJ/mol)
1	O1-C2-O3-H16 180°; O1-C2-C4-C5 -179°; C4-C5-C6-O7 -1°; C5-C6-O8-C9 178°; C6-O8-C9-C10 -82°; hydrogen bond O3-H···O7 1.65 Å	0.00
2	O1-C2-O3-H16 179°; O1-C2-C4-C5 -177°; C4-C5-C6-O7 -3°; C5-C6-O8-C9 178°; C6-O8-C9-C10 -85°; hydrogen bond O3-H···O7 1.65 Å	0.08
3	O1-C2-O3-H16 180°; O1-C2-C4-C5 -179°; C4-C5-C6-O7 -1°; C5-C6-O8-C9 180°; C6-O8-C9-C10 178°; hydrogen bond O3-H···O7 1.65 Å	2.30
4	O1-C2-O3-H16 -180°; O1-C2-C4-C5 179°; C4-C5-C6-O7 1°; C5-C6-O8-C9 180°; C6-O8-C9-C10 179°; hydrogen bond O3-H···O7 1.65 Å	2.38